Calculated geometry of OB(O)[N@@]1C[C@@H]1C1CC1, C5H10BNO2 (gas phase, Å, at the energy minimum)

Rotational constants (GHz): 3.622, 0.896, 0.754

19
OB(O)[N@@]1C[C@@H]1C1CC1 C5H10BNO2
H -4.1932 0.8187 0.2908
H 2.7559 0.7688 0.5956
C 0.1528 0.4472 -0.1673
H 2.1545 -2.2739 0.6331
H -1.7708 -1.0703 1.5735
C 1.2560 -0.5194 -0.4022
C 1.8469 -1.2494 0.7717
B -2.3820 0.1559 0.1903
H -0.2178 0.9146 -2.3036
H 1.1760 -1.0695 -1.3298
H -0.9007 2.1480 -1.1355
C 2.6347 -0.1715 0.0781
N -1.1827 0.0659 -0.5797
H 3.4757 -0.4666 -0.5295
O -2.5369 -0.5349 1.3660
H 1.4502 -1.0210 1.7509
C -0.5317 1.1426 -1.2932
O -3.4226 0.9084 -0.2717
H 0.2358 1.0064 0.7625